**Enthalpies of homolysis, computed (isolated molecules, 298.15 K, machine-learned potential, ±0.5 kcal/mol)**

**CC(=O)NCS(C)(=O)=O**

bond: radicals formed | enthalpy of homolysis (kcal/mol)
- C-S: [CH2]NC(C)=O + C[S](=O)=O | 66.3
- C-S: CC(=O)NC[S](=O)=O + methyl radical, [CH3] | 72.1
- C-C: methyl radical, [CH3] + CS(=O)(=O)CN[C]=O | 90.5
- C-H: CC(=O)N[CH]S(C)(=O)=O + hydrogen atom, [H] | 93.3
- C-N: acetyl radical, C[C]=O + CS(=O)(=O)C[NH] | 97.9
- C-H: [CH2]C(=O)NCS(C)(=O)=O + hydrogen atom, [H] | 98.5
- C-N: CC([NH])=O + [CH2]S(C)(=O)=O | 99.3
- C-H: [CH2]S(=O)(=O)CNC(C)=O + hydrogen atom, [H] | 104.2
- N-H: CC(=O)[N]CS(C)(=O)=O + hydrogen atom, [H] | 109.5

**SN1CCNCC1**

- N-S: sulfanyl radical, [SH] + C1CNCC[N]1 | 60.2
- S-H: [S]N1CCNCC1 + hydrogen atom, [H] | 68.2
- C-H: SN1C[CH]NCC1 + hydrogen atom, [H] | 90.6
- C-H: SN1[CH]CNCC1 + hydrogen atom, [H] | 92.7
- N-H: SN1CC[N]CC1 + hydrogen atom, [H] | 93.4

**CCOCC(F)(F)F**

- C-O: CC[O] + [CH2]C(F)(F)F | 85.5
- C-O: ethyl radical, [CH2]C + [O]CC(F)(F)F | 86.9
- C-C: methyl radical, [CH3] + [CH2]OCC(F)(F)F | 88.7
- C-C: [CH2]OCC + F[C](F)F | 94.6
- C-H: CCO[CH]C(F)(F)F + hydrogen atom, [H] | 95.8
- C-H: C[CH]OCC(F)(F)F + hydrogen atom, [H] | 96.0
- C-H: [CH2]COCC(F)(F)F + hydrogen atom, [H] | 103.0
- C-F: CCOC[C](F)F + fluorine atom, [F] | 127.2

**CSCOC=O**

- C-S: C[S] + [CH2]OC=O | 71.4
- C-S: methyl radical, [CH3] + O=COC[S] | 73.2
- C-O: [CH2]SC + [O]C=O | 82.6
- C-H: CS[CH]OC=O + hydrogen atom, [H] | 94.1
- C-H: [CH2]SCOC=O + hydrogen atom, [H] | 95.3
- C-O: CSC[O] + formyl radical, [CH]=O | 96.3
- C-H: CSCO[C]=O + hydrogen atom, [H] | 98.2

**N#CCOC(=O)NCS**

- C-S: [CH2]NC(=O)OCC#N + sulfanyl radical, [SH] | 69.5
- C-O: [CH2]C#N + [O]C(=O)NCS | 77.7
- S-H: N#CCOC(=O)NC[S] + hydrogen atom, [H] | 88.4
- C-H: N#C[CH]OC(=O)NCS + hydrogen atom, [H] | 90.2
- C-N: N#CCOC([NH])=O + [CH2]S | 91.9
- C-H: N#CCOC(=O)N[CH]S + hydrogen atom, [H] | 92.9
- C-O: N#CC[O] + O=[C]NCS | 100.7
- C-N: N#CCO[C]=O + [NH]CS | 103.8
- N-H: N#CCOC(=O)[N]CS + hydrogen atom, [H] | 108.8
- C-C: [C]#N + [CH2]OC(=O)NCS | 114.3

**Cc1cc(S)oc1O**

- O-H: Cc1cc(S)oc1[O] + hydrogen atom, [H] | 63.2
- S-H: Cc1cc([S])oc1O + hydrogen atom, [H] | 68.3
- C-H: [CH2]c1cc(S)oc1O + hydrogen atom, [H] | 90.3
- C-S: Cc1c[c]oc1O + sulfanyl radical, [SH] | 95.8
- C-C: methyl radical, [CH3] + Oc1[c]cc(S)o1 | 112.1
- C-O: Cc1[c]oc(S)c1 + hydroxyl radical, [OH] | 117.9
- C-H: Cc1[c]c(S)oc1O + hydrogen atom, [H] | 119.7

**CCC=NCC(C)=O**

- C-N: CCC=[N] + [CH2]C(C)=O | 68.8
- C-C: [CH2]N=CCC + acetyl radical, C[C]=O | 71.8
- C-C: methyl radical, [CH3] + [CH2]C=NCC(C)=O | 78.9
- C-H: CCC=N[CH]C(C)=O + hydrogen atom, [H] | 81.5
- C-C: CCC=NC[C]=O + methyl radical, [CH3] | 85.8
- C-H: C[CH]C=NCC(C)=O + hydrogen atom, [H] | 87.0
- C-C: ethyl radical, [CH2]C + [CH]=NCC(C)=O | 91.0
- C-H: [CH2]C(=O)CN=CCC + hydrogen atom, [H] | 95.8
- C-H: CC[C]=NCC(C)=O + hydrogen atom, [H] | 97.5
- C-H: [CH2]CC=NCC(C)=O + hydrogen atom, [H] | 102.4